## Length of the S-S bond by substituent, computed (gas phase)

substituent,molecule,length of the S-S bond (Å)
2-furyl,OCCSSCc1ccco1,2.028
2-thienyl,OCCSSCc1cccs1,2.031
phenyl,OCCSSCc1ccccc1,2.033
nitro,O=[N+]([O-])CSSCCO,2.035
H,CSSCCO,2.035
phenoxy,OCCSSCOc1ccccc1,2.038